Relaxed molecules, computed positions (Å). Atoms in the order of the SMILES, hydrogens last

**NC/C=C/C(=O)OCC=O**

Angles: N1–C2–C3 113°, C2–C3–C4 125°, C3–C4–C5 120°, C4–C5–O6 127°, C4–C5–O7 111°, O6–C5–O7 123°, C5–O7–C8 114°, O7–C8–C9 112°, C8–C9–O10 124°

N1: at (-0.070, -2.700, 2.090)
C2: at (-1.017, -1.626, 2.345)
C3: at (-0.803, -0.450, 1.451)
C4: at (0.073, -0.400, 0.447)
C5: at (0.187, 0.827, -0.359)
O6: at (-0.431, 1.850, -0.204)
O7: at (1.128, 0.679, -1.325)
C8: at (1.241, 1.788, -2.191)
C9: at (0.096, 1.871, -3.171)
O10: at (-0.792, 1.065, -3.244)
H11: at (0.856, -2.429, 2.395)
H12: at (-0.323, -3.520, 2.622)
H13: at (-2.026, -2.007, 2.167)
H14: at (-1.011, -1.263, 3.380)
H15: at (-1.408, 0.429, 1.643)
H16: at (0.696, -1.241, 0.183)
H17: at (2.169, 1.656, -2.747)
H18: at (1.291, 2.725, -1.636)
H19: at (0.144, 2.745, -3.847)

**N#CCCC(=O)/N=C/C(F)(F)F**

Angles: N1–C2–C3 178°, C2–C3–C4 111°, C3–C4–C5 112°, C4–C5–O6 124°, C4–C5–N7 113°, O6–C5–N7 123°, C5–N7–C8 116°, N7–C8–C9 120°, C8–C9–F10 113°, C8–C9–F11 110°, C8–C9–F12 109°, F10–C9–F11 108°, F10–C9–F12 109°, F11–C9–F12 108°

N1: at (-2.911, -1.932, -0.872)
C2: at (-2.749, -0.788, -0.846)
C3: at (-2.513, 0.654, -0.759)
C4: at (-1.276, 0.958, 0.078)
C5: at (-0.012, 0.515, -0.615)
O6: at (0.067, 0.275, -1.792)
N7: at (1.117, 0.502, 0.244)
C8: at (1.781, -0.572, 0.286)
C9: at (3.026, -0.663, 1.135)
F10: at (3.333, 0.478, 1.724)
F11: at (2.858, -1.594, 2.079)
F12: at (4.056, -1.039, 0.374)
H13: at (-3.390, 1.120, -0.315)
H14: at (-2.389, 1.044, -1.767)
H15: at (-1.331, 0.490, 1.061)
H16: at (-1.189, 2.032, 0.248)
H17: at (1.524, -1.478, -0.263)